Computed electron affinities of radicals (gas phase, 298.15 K, ±3 kJ/mol)

radical: anion, electron affinity (kJ/mol)
COc1ccc(C=NOC(=O)[CH]C2CC2)cc1: COc1ccc(C=NOC(=O)[CH-]C2CC2)cc1, 167